Calculated bond dissociation enthalpy by substituent (gas phase, 298.15 K, ±2 kJ/mol)

| substituent | molecule | product | bond dissociation enthalpy (kJ/mol) |
| --- | --- | --- | --- |
| tert-butyl | CC(CC(=O)O)CC(C)(C)C | C[C](CC(=O)O)CC(C)(C)C + [H] | 398 |
| chloro | CC(CCl)CC(=O)O | C[C](CCl)CC(=O)O + [H] | 405 |
| H | CC(C)CC(=O)O | C[C](C)CC(=O)O + [H] | 406 |
| hydroxy | CC(CO)CC(=O)O | C[C](CO)CC(=O)O + [H] | 407 |
| formyl | CC(CC=O)CC(=O)O | C[C](CC=O)CC(=O)O + [H] | 407 |
| methylthio | CSCC(C)CC(=O)O | CSC[C](C)CC(=O)O + [H] | 409 |
| methoxycarbonyl | COC(=O)CC(C)CC(=O)O | COC(=O)C[C](C)CC(=O)O + [H] | 410 |
| acetoxy | CC(=O)OCC(C)CC(=O)O | C[C](COC(C)=O)CC(=O)O + [H] | 411 |

| substituent | molecule | product | bond dissociation enthalpy (kJ/mol) |
| --- | --- | --- | --- |
| H | CNS(=O)(=O)c1cccc(N(C)C)c1 | C[N]S(=O)(=O)c1cccc(N(C)C)c1 + [H] | 422 |
| ethynyl | C#CCNS(=O)(=O)c1cccc(N(C)C)c1 | C#CC[N]S(=O)(=O)c1cccc(N(C)C)c1 + [H] | 428 |
| dimethylamino | CN(C)CNS(=O)(=O)c1cccc(N(C)C)c1 | CN(C)C[N]S(=O)(=O)c1cccc(N(C)C)c1 + [H] | 429 |
| methylthio | CSCNS(=O)(=O)c1cccc(N(C)C)c1 | CSC[N]S(=O)(=O)c1cccc(N(C)C)c1 + [H] | 430 |
| methylsulfonyl | CN(C)c1cccc(S(=O)(=O)NCS(C)(=O)=O)c1 | CN(C)c1cccc(S(=O)(=O)[N]CS(C)(=O)=O)c1 + [H] | 433 |
| trifluoromethyl | CN(C)c1cccc(S(=O)(=O)NCC(F)(F)F)c1 | CN(C)c1cccc(S(=O)(=O)[N]CC(F)(F)F)c1 + [H] | 436 |
| fluoro | CN(C)c1cccc(S(=O)(=O)NCF)c1 | CN(C)c1cccc(S(=O)(=O)[N]CF)c1 + [H] | 439 |
| nitro | CN(C)c1cccc(S(=O)(=O)NC[N+](=O)[O-])c1 | CN(C)c1cccc(S(=O)(=O)[N]C[N+](=O)[O-])c1 + [H] | 461 |